Computed geometry and vibrations of O=CC[C@H](N=O)Oc1ccccc1, C9H9NO3 (gas phase, Å, at the energy minimum)

22
O=CC[C@H](N=O)Oc1ccccc1
O -2.8695 -0.5209 -1.1201
C -2.3994 -1.2946 -1.9173
C -0.9870 -1.2103 -2.4343
C -0.1373 -0.2763 -1.6065
N 1.0389 0.1232 -2.4597
O 2.1043 -0.1014 -1.9525
O 0.2190 -0.9123 -0.4260
C 0.4631 -0.0909 0.6636
C -0.5304 0.7495 1.1509
C -0.2645 1.5253 2.2746
C 0.9702 1.4469 2.9093
C 1.9460 0.5856 2.4179
C 1.6986 -0.1848 1.2876
H -3.0103 -2.1127 -2.3330
H -0.5414 -2.2066 -2.4443
H -1.0298 -0.8673 -3.4717
H -0.6644 0.6659 -1.4303
H -1.4975 0.7754 0.6673
H -1.0309 2.1828 2.6592
H 1.1695 2.0505 3.7827
H 2.9072 0.5197 2.9075
H 2.4455 -0.8465 0.8751

Harmonic vibrations (cm^-1): 38, 53, 72, 100, 132, 145, 193, 231, 302, 335, 416, 423, 433, 512, 589, 622, 664, 708, 716, 751, 791, 849, 852, 871, 926, 936, 986, 989, 1004, 1020, 1045, 1094, 1112, 1166, 1172, 1186, 1211, 1257, 1261, 1318, 1349, 1364, 1403, 1420, 1447, 1489, 1530, 1614, 1640, 1647, 1780, 2956, 3046, 3053, 3098, 3185, 3191, 3200, 3210, 3218
Zero-point energy: 438.6 kJ/mol
Entropy at 298.15 K (vibrations below 60 cm^-1 counted as 60): 455.4 J/(mol K)
Rotational constants (GHz): 1.301, 0.579, 0.436